Computed geometry (gas phase, Å, at the energy minimum)

COC(=O)[C@@H]1CC[C@@H]([Si](C)(C)C)C1, C10H20O2Si

Rotational constants (GHz): 1.278, 0.345, 0.321

33
C10H20O2Si
C 1.203 -2.396 4.021
H 2.117 -0.994 -2.068
C -0.448 0.132 -0.372
C 1.205 -1.027 -2.665
C 0.010 0.431 2.009
H -2.048 -0.708 -3.063
H 1.092 2.136 -3.493
H 2.128 -2.386 4.587
H -1.127 2.165 -0.079
H -2.214 1.046 -2.987
H 1.233 -3.164 3.251
H 0.751 -2.009 -2.524
O 1.100 -1.099 3.426
C -1.455 1.152 0.173
C -0.006 -0.915 2.682
C 0.705 0.276 0.627
H 1.492 -0.943 -3.715
H 0.355 -2.582 4.674
C 0.845 1.996 -2.440
H -1.284 0.305 -4.288
H 0.574 1.112 2.642
O -0.852 -1.763 2.547
H 1.773 2.079 -1.871
H -2.458 1.021 -0.232
Si 0.022 0.336 -2.178
C -1.410 0.945 1.694
H -2.132 0.184 1.982
C -1.524 0.235 -3.225
H 1.408 -0.557 0.607
H -1.638 1.855 2.246
H -0.881 -0.868 -0.245
H 0.195 2.820 -2.142
H 1.270 1.186 0.419

COC(=O)[C@@H]1CC[C@@H](c2ccc(C)cc2)C1, C14H18O2

Rotational constants (GHz): 1.393, 0.215, 0.206

34
C14H18O2
C -0.859 -0.921 0.184
H 2.525 0.948 2.066
H 0.662 1.119 -1.299
H -0.532 1.760 -0.177
C 0.345 -0.084 0.515
H -2.310 0.541 0.809
H -0.504 0.834 2.268
H 5.080 2.785 -1.191
H 4.242 3.783 -2.412
H 0.283 -2.585 -0.530
C 1.500 2.062 0.524
O 3.571 1.002 -0.121
H -1.676 -3.970 -1.075
H -4.256 -0.839 0.264
C -2.156 -0.449 0.398
C -0.712 -2.198 -0.351
C 0.445 0.382 1.970
C -3.261 -1.230 0.091
C -4.314 -3.362 -0.743
H -4.057 -4.182 -1.411
C 1.559 1.432 1.936
C 4.203 2.872 -1.827
C 0.428 1.245 -0.242
H 1.244 -0.661 0.284
O 3.018 2.976 -1.031
H -5.103 -2.775 -1.212
H -4.725 -3.793 0.171
H 1.232 3.115 0.548
C -3.112 -2.512 -0.441
C 2.810 1.935 -0.206
H 4.148 2.001 -2.474
H 0.653 -0.435 2.660
C -1.821 -2.981 -0.659
H 1.450 2.184 2.714